# Enthalpies of homolysis, calculated (isolated molecules, 298.15 K, ±0.5 kcal/mol)

## CO[SiH2]S(C)=O

| bond | radicals formed | enthalpy of homolysis (kcal/mol) |
| --- | --- | --- |
| C-S | CO[SiH2][S]=O + [CH3] | 51.9 |
| S-Si | CO[SiH2] + C[S]=O | 53.4 |
| C-O | [CH3] + CS(=O)[SiH2][O] | 75.3 |
| Si-H | CO[SiH]S(C)=O + [H] | 90.6 |
| C-H | [CH2]S(=O)[SiH2]OC + [H] | 96.6 |
| C-H | [CH2]O[SiH2]S(C)=O + [H] | 98.0 |
| O-Si | C[O] + CS(=O)[SiH2] | 113.3 |

## Cc1cnnc2ccccc12

| bond | radicals formed | enthalpy of homolysis (kcal/mol) |
| --- | --- | --- |
| C-H | [CH2]c1cnnc2ccccc12 + [H] | 89.3 |
| C-C | [CH3] + [c]1cnnc2ccccc12 | 103.4 |
| C-H | Cc1[c]nnc2ccccc12 + [H] | 110.3 |
| C-H | Cc1cnnc2ccc[c]c12 + [H] | 112.5 |
| C-H | Cc1cnnc2cc[c]cc12 + [H] | 112.8 |
| C-H | Cc1cnnc2c[c]ccc12 + [H] | 113.0 |
| C-H | Cc1cnnc2[c]cccc12 + [H] | 115.3 |